Geometry, computed (isolated molecules, Å, at the energy minimum)

14
C4H6F2O2
H -0.447 0.574 1.367
O 0.650 -0.972 -1.213
O 0.959 1.748 -1.432
C 0.717 1.640 -0.090
F -1.676 -1.532 1.336
H -1.205 -2.560 -0.334
C -0.345 0.622 0.284
C -0.067 -0.756 -0.259
H -1.314 0.941 -0.107
H 1.082 0.849 -1.768
C -0.728 -1.937 0.420
H 0.456 2.631 0.275
H 0.039 -2.513 0.937
F 1.879 1.267 0.582
SMILES: O=C(CF)C[C@H](O)F